Conformers (computed, isolated molecules, atoms numbered as in the SMILES, hydrogens last, from a machine-learned potential, ±0.4 kJ/mol)

**N#C[C@@H]1C[C@H]1/C=C/c1ccc(N)cc1**

conformer,shape,relative energy (kJ/mol)
1,C4-C5-C6-C7 -149°; C6-C7-C8-C9 174°; C10-C11-N12-H23 -157°,0.0
2,C4-C5-C6-C7 -23°; C6-C7-C8-C9 -3°; C10-C11-N12-H23 -157°,2.4
3,C4-C5-C6-C7 44°; C6-C7-C8-C9 12°; C10-C11-N12-H23 -158°,7.6

**N#C[C@@H]1C[C@H]1/C=C\c1ccc(N)cc1**

conformer,shape,relative energy (kJ/mol)
1,C4-C5-C6-C7 119°; C6-C7-C8-C9 31°; C10-C11-N12-H23 -156°,0.0
2,C4-C5-C6-C7 119°; C6-C7-C8-C9 30°; C10-C11-N12-H23 156°,0.6
3,C4-C5-C6-C7 151°; C6-C7-C8-C9 -178°; C10-C11-N12-H23 26°,3.0
4,C4-C5-C6-C7 -48°; C6-C7-C8-C9 -33°; C10-C11-N12-H23 27°,4.2